# Car of single atoms of H and N, H13N13, computed

Start (Å):
N (-3.91, -0.07, -0.02); H (-2.65, 0.08, 0.04); N (-1.60, -0.06, 0.02); H (-0.38, -0.05, -0.08); N (0.71, -0.12, 0.07); H (1.79, -0.01, -0.09); N (2.83, -0.02, -0.06); H (3.89, 0.23, 0.02); N (3.87, 1.50, 0.04); H (2.88, 1.56, -0.03); N (1.89, 1.79, 0.05); H (1.37, 2.67, 0.01); N (0.32, 3.09, -0.02); H (-0.73, 3.07, 0.10); N (-1.61, 2.86, 0.00); H (-2.05, 1.84, 0.07); N (-3.17, 1.54, 0.09); H (-3.87, 1.10, 0.04); N (-1.26, -1.16, -0.04); H (-3.43, -1.11, 0.01); N (-2.85, -2.09, -0.02); H (-1.84, -2.11, -0.02); N (3.39, -1.16, -0.00); H (1.18, -1.25, -0.00); N (1.79, -2.15, 0.02); H (2.79, -2.20, -0.01)

Relaxed: H2N2, 5 H2N, HN2 and 2 N2
Energy released: 1088 kcal/mol, ±2%

Heated to 2200 K, 1.5 ps at each temperature: 2 H4N2, H2N2, H3N (ammonia) and 3 N2

---

# Cube of single atoms of Mg and O, Mg11O8

Start (Å):
O 0.05 -0.05 0.05
O 2.13 -0.08 -0.05
Mg 4.39 -0.01 -0.05
Mg 4.49 1.98 -0.16
Mg 4.60 4.16 -0.11
Mg 2.93 4.56 0.06
O 0.79 4.59 -0.05
O 0.01 3.14 0.02
Mg -0.00 -0.05 3.45
Mg 3.28 -0.02 4.63
Mg 4.61 0.72 4.59
Mg 4.64 2.99 4.54
Mg 4.07 4.60 4.69
Mg 2.00 4.73 4.71
O -0.03 4.38 4.72
Mg 0.10 2.17 4.67
O 4.62 -0.07 2.37
O 4.64 4.59 2.36
O -0.12 4.59 2.25

Relaxed: Mg11O8
Energy released: 6314 kJ/mol, ±2%

---

# Fish of single atoms of H, O and S, H4S5O5

Start (Å):
S 4.04 -0.05 0.09
O 2.85 0.60 -0.01
S 0.11 1.97 0.03
O -0.95 1.23 -0.06
H -2.11 0.27 0.00
S -3.01 -0.77 -0.04
O -4.18 -1.45 0.02
H -4.10 0.02 0.10
S -4.03 1.40 0.03
O -3.09 0.49 -0.07
H -0.86 -1.28 -0.07
S 0.22 -1.93 -0.02
O 1.55 -1.34 -0.02
H 2.78 -0.63 -0.02

Relaxed: HS2O2, H2SO, HSO and SO
Energy released: 2864 kJ/mol, ±2%

Relaxed positions (Å):
S (3.77, -0.17, -0.16); O (3.52, 1.27, 0.19); S (0.78, 1.85, 0.68); O (-0.69, 1.75, 0.85); H (-2.05, 1.27, -0.48); S (-2.18, -2.44, -0.68); O (-3.52, -2.28, -0.05); H (-4.47, 0.02, -0.21); S (-4.11, 0.98, -1.08); O (-2.48, 0.66, -1.10); H (-1.58, -0.57, 0.87); S (-0.81, -1.70, 0.89); O (0.50, -1.35, 0.29); H (2.54, -0.76, -0.05)

Heated to 2200 K, 1.5 ps at each temperature: S2O2, H2SO and 2 HSO

---

# Fish of single atoms of N, N14

Start (Å):
N (2.78, 0.73, -0.01); N (1.41, 1.26, -0.02); N (0.08, 2.09, -0.05); N (-0.92, 1.26, -0.03); N (-1.98, 0.29, -0.02); N (-3.09, -0.67, 0.02); N (-4.17, -1.50, -0.00); N (-4.20, -0.08, 0.08); N (-4.18, 1.37, 0.06); N (-3.07, 0.71, -0.05); N (-0.90, -1.29, 0.01); N (0.22, -1.92, -0.03); N (1.52, -1.29, 0.08); N (2.88, -0.74, 0.06)

Relaxed: 2 N3 and 4 N2
Energy released: 4014 kJ/mol, ±2%

---

# House of single atoms of C, C16

Start (Å):
C -3.18 0.11 0.04
C -1.78 0.00 0.08
C -0.17 -0.04 0.02
C 1.37 0.01 -0.08
C 2.95 -0.02 -0.01
C 3.20 1.07 -0.04
C 3.31 2.60 0.03
C 3.26 4.12 0.09
C 2.36 5.28 -0.09
C 1.13 6.32 -0.01
C 0.19 7.44 0.03
C -0.93 6.72 -0.00
C -2.06 5.63 0.04
C -3.05 4.53 -0.10
C -3.24 3.08 -0.08
C -3.24 1.42 -0.08

Relaxed: C16
Energy released: 22.9 eV, ±2%

Relaxed positions (Å):
C -2.45 0.79 -0.01
C -1.47 0.05 0.01
C -0.16 -0.29 0.03
C 1.06 -0.13 0.04
C 2.23 0.56 0.04
C 2.97 1.54 0.03
C 3.31 2.85 0.02
C 3.14 4.07 0.01
C 2.46 5.24 -0.01
C 1.49 5.98 -0.03
C 0.17 6.33 -0.04
C -1.04 6.16 -0.05
C -2.21 5.47 -0.06
C -2.95 4.49 -0.05
C -3.29 3.18 -0.04
C -3.13 1.96 -0.03

---

# Tree of single atoms of F and Li, Li8F4

Start (Å):
Li 0.01 0.02 -0.00
Li 0.13 1.49 -0.00
Li -0.05 3.07 0.03
Li -0.07 4.75 0.02
Li 0.01 6.32 0.04
Li -0.06 7.92 -0.05
F -3.38 3.38 -0.06
F -1.76 2.74 -0.05
F 1.65 2.80 -0.03
F 3.33 3.38 -0.04
Li -2.20 6.15 0.11
Li 2.19 6.12 -0.02

Relaxed: Li8F4
Energy released: 2597 kJ/mol, ±2%

Heated to 2200 K, 1.5 ps at each temperature: Li4F3, Li3F and Li